Reaction energies (computed, isolated molecules, 298.15 K, ±0.04 eV):

reaction	type	ΔH (eV)	ΔG (eV)
COC(=O)c1cc(CN)cc(Br)n1 + methane, C → methyl formate, COC=O + Cc1cc(CN)cc(Br)n1	exchange of groups with methane	0.226	0.111
COC(=O)c1cc(CO)nc(C2CC2)c1 + chlorine, ClCl → COC(=O)c1cc(C2CC2)nc(CO)c1Cl + hydrogen chloride, Cl	chlorination of the aromatic ring	-1.045	-1.011